**Calculated vibrations (gas phase, harmonic)**

**NC(=O)C=C=CCC(=O)O, C6H7NO3**

Vibrational wavenumbers, cm⁻¹: 38, 62, 76, 102, 148, 206, 302, 375, 409, 414, 506, 514, 579, 594, 608, 642, 684, 716, 811, 883, 894, 902, 930, 1040, 1114, 1134, 1174, 1220, 1280, 1308, 1381, 1411, 1436, 1467, 1644, 1754, 1806, 2020, 3067, 3126, 3165, 3197, 3549, 3712, 3766
Zero-point energy: 336 kJ/mol
Entropy at 298.15 K (vibrations below 60 cm^-1 counted as 60): 422.3 J/(mol K)
Rotational constants (GHz): 2.955, 0.674, 0.572

**O=C(CC(F)(F)F)NCCl, C4H5ClF3NO**

Vibrational wavenumbers, cm⁻¹: 29, 50, 63, 111, 135, 266, 305, 348, 386, 439, 510, 527, 542, 608, 665, 723, 750, 842, 881, 942, 1039, 1099, 1150, 1194, 1263, 1277, 1295, 1320, 1355, 1392, 1467, 1482, 1569, 1774, 3088, 3128, 3161, 3205, 3648
Zero-point energy: 263 kJ/mol
Entropy at 298.15 K (vibrations below 60 cm^-1 counted as 60): 424.6 J/(mol K)
Rotational constants (GHz): 2.431, 0.514, 0.479

**CC(=O)NCc1cccc(P(C)C)c1, C11H16NOP**

Vibrational wavenumbers, cm⁻¹: 18, 30, 37, 58, 66, 113, 137, 173, 202, 227, 237, 262, 275, 301, 319, 363, 395, 430, 442, 475, 526, 609, 624, 664, 679, 701, 723, 731, 802, 826, 853, 874, 893, 920, 926, 946, 966, 993, 1000, 1013, 1034, 1060, 1106, 1113, 1135, 1190, 1240, 1261, 1289, 1314, 1325, 1330, 1353, 1389, 1407, 1451, 1466, 1468, 1477, 1479, 1480, 1481, 1495, 1513, 1554, 1628, 1639, 1739, 3028, 3031, 3058, 3066, 3118, 3118, 3124, 3128, 3129, 3144, 3147, 3162, 3169, 3192, 3196, 3652
Zero-point energy: 656 kJ/mol
Entropy at 298.15 K (vibrations below 60 cm^-1 counted as 60): 529.7 J/(mol K)
Rotational constants (GHz): 0.864, 0.385, 0.292